Bond dissociation enthalpies (computed, gas phase, 298.15 K, some bonds left out, ±0.02 eV)

CC(=O)c1ccc(F)[nH]1

| bond | radicals formed | bond dissociation enthalpy (eV) |
| --- | --- | --- |
| C-C | [CH3] + O=[C]c1ccc(F)[nH]1 | 3.787 |
| N-H | CC(=O)C1=CC=C(F)[N]1 + [H] | 3.883 |
| C-H | [CH2]C(=O)c1ccc(F)[nH]1 + [H] | 4.181 |
| C-C | C[C]=O + Fc1cc[c][nH]1 | 4.846 |
| C-H | CC(=O)c1[c]cc(F)[nH]1 + [H] | 5.175 |
| C-H | CC(=O)c1c[c]c(F)[nH]1 + [H] | 5.257 |
| C-F | CC(=O)c1cc[c][nH]1 + [F] | 5.601 |

CC(=O)c1ccc(N(C)C)[nH]1

| bond | radicals formed | bond dissociation enthalpy (eV) |
| --- | --- | --- |
| C-N | C[N]c1ccc(C(C)=O)[nH]1 + [CH3] | 2.715 |
| N-H | CC(=O)C1=CC=C(N(C)C)[N]1 + [H] | 3.457 |
| C-C | [CH3] + CN(C)c1ccc([C]=O)[nH]1 | 3.761 |
| C-H | [CH2]N(C)c1ccc(C(C)=O)[nH]1 + [H] | 3.986 |
| C-H | [CH2]C(=O)c1ccc(N(C)C)[nH]1 + [H] | 4.160 |
| C-N | CC(=O)c1cc[c][nH]1 + C[N]C | 4.437 |
| C-C | C[C]=O + CN(C)c1cc[c][nH]1 | 4.850 |
| C-H | CC(=O)c1c[c]c(N(C)C)[nH]1 + [H] | 5.172 |

CC(=O)c1ccc(S)[nH]1

| bond | radicals formed | bond dissociation enthalpy (eV) |
| --- | --- | --- |
| S-H | CC(=O)c1ccc([S])[nH]1 + [H] | 3.161 |
| C-C | [CH3] + O=[C]c1ccc(S)[nH]1 | 3.792 |
| N-H | CC(=O)C1=CC=C(S)[N]1 + [H] | 3.890 |
| C-S | CC(=O)c1cc[c][nH]1 + [SH] | 4.100 |
| C-H | [CH2]C(=O)c1ccc(S)[nH]1 + [H] | 4.175 |
| C-C | C[C]=O + Sc1cc[c][nH]1 | 4.751 |
| C-H | CC(=O)c1[c]cc(S)[nH]1 + [H] | 5.162 |
| C-H | CC(=O)c1c[c]c(S)[nH]1 + [H] | 5.205 |